# Conformers (computed, gas phase, atoms numbered as in the SMILES, hydrogens last, ±0.1 kcal/mol)

## C#C[C@H](Cc1ccncc1)C(=O)O

| conformer | shape | relative energy (kcal/mol) |
| --- | --- | --- |
| 1 | C2-C3-C4-C5 172°; C3-C4-C5-C6 97°; C2-C3-C11-O12 89°; C3-C11-O13-H22 178° | 0.00 |
| 2 | C2-C3-C4-C5 64°; C3-C4-C5-C6 -95°; C2-C3-C11-O12 109°; C3-C11-O13-H22 178° | 0.62 |
| 3 | C2-C3-C4-C5 -62°; C3-C4-C5-C6 -92°; C2-C3-C11-O12 167°; C3-C11-O13-H22 -178° | 0.75 |
| 4 | C2-C3-C4-C5 -180°; C3-C4-C5-C6 -72°; C2-C3-C11-O12 -111°; C3-C11-O13-H22 -180° | 0.96 |
| 5 | C2-C3-C4-C5 65°; C3-C4-C5-C6 84°; C2-C3-C11-O12 -132°; C3-C11-O13-H22 178° | 1.09 |

## C#CC[C@H](C#C)C(=O)O

| conformer | shape | relative energy (kcal/mol) |
| --- | --- | --- |
| 1 | C2-C3-C4-C5 -64°; C3-C4-C7-O8 13°; C4-C7-O9-H15 -179° | 0.00 |
| 2 | C2-C3-C4-C5 -179°; C3-C4-C7-O8 -128°; C4-C7-O9-H15 180° | 0.06 |
| 3 | C2-C3-C4-C5 -65°; C3-C4-C7-O8 -125°; C4-C7-O9-H15 179° | 0.89 |
| 4 | C2-C3-C4-C5 62°; C3-C4-C7-O8 -38°; C4-C7-O9-H15 178° | 0.90 |
| 5 | C2-C3-C4-C5 66°; C3-C4-C7-O8 124°; C4-C7-O9-H15 179° | 0.98 |

## C#CC[C@H](C(=O)O)N(C)C

| conformer | shape | relative energy (kcal/mol) |
| --- | --- | --- |
| 1 | C2-C3-C4-C5 -172°; C3-C4-C5-O6 32°; C4-C5-O7-H15 5°; C3-C4-N8-C9 39°; hydrogen bond O7-H···N8 1.87 Å | 0.00 |
| 2 | C2-C3-C4-C5 -68°; C3-C4-C5-O6 -44°; C4-C5-O7-H15 177°; C3-C4-N8-C9 -169° | 1.67 |
| 3 | C2-C3-C4-C5 -159°; C3-C4-C5-O6 78°; C4-C5-O7-H15 -6°; C3-C4-N8-C9 -41°; hydrogen bond O7-H···N8 1.92 Å | 1.87 |
| 4 | C2-C3-C4-C5 55°; C3-C4-C5-O6 31°; C4-C5-O7-H15 4°; C3-C4-N8-C9 -79°; hydrogen bond O7-H···N8 1.92 Å | 1.92 |
| 5 | C2-C3-C4-C5 -81°; C3-C4-C5-O6 19°; C4-C5-O7-H15 9°; C3-C4-N8-C9 51°; hydrogen bond O7-H···N8 1.98 Å | 2.00 |

## C#CC[C@H](CC(=C)C)C(=O)O

| conformer | shape | relative energy (kcal/mol) |
| --- | --- | --- |
| 1 | C2-C3-C4-C5 -61°; C3-C4-C5-C6 -55°; C4-C5-C6-C7 110°; C3-C4-C9-O10 2°; C4-C9-O11-H23 179° | 0.00 |
| 2 | C2-C3-C4-C5 -175°; C3-C4-C5-C6 -178°; C4-C5-C6-C7 113°; C3-C4-C9-O10 49°; C4-C9-O11-H23 -177° | 0.06 |
| 3 | C2-C3-C4-C5 63°; C3-C4-C5-C6 63°; C4-C5-C6-C7 -109°; C3-C4-C9-O10 128°; C4-C9-O11-H23 180° | 0.11 |
| 4 | C2-C3-C4-C5 -64°; C3-C4-C5-C6 176°; C4-C5-C6-C7 -7°; C3-C4-C9-O10 -103°; C4-C9-O11-H23 -178° | 0.81 |
| 5 | C2-C3-C4-C5 -178°; C3-C4-C5-C6 173°; C4-C5-C6-C7 -6°; C3-C4-C9-O10 67°; C4-C9-O11-H23 178° | 0.84 |

## C#CC[C@H](CC(=O)O)C(=O)O

| conformer | shape | relative energy (kcal/mol) |
| --- | --- | --- |
| 1 | C2-C3-C4-C5 -57°; C3-C4-C5-C6 -67°; C4-C5-C6-O7 1°; C5-C6-O8-H18 179°; C3-C4-C9-O10 157° | 0.00 |
| 2 | C2-C3-C4-C5 -63°; C3-C4-C5-C6 160°; C4-C5-C6-O7 8°; C5-C6-O8-H18 -179°; C3-C4-C9-O10 12°; hydrogen bond O11-H···O7 1.82 Å | 0.53 |
| 3 | C2-C3-C4-C5 -61°; C3-C4-C5-C6 177°; C4-C5-C6-O7 -6°; C5-C6-O8-H18 179°; C3-C4-C9-O10 -76° | 0.89 |
| 4 | C2-C3-C4-C5 60°; C3-C4-C5-C6 170°; C4-C5-C6-O7 -14°; C5-C6-O8-H18 178°; C3-C4-C9-O10 -60° | 1.08 |
| 5 | C2-C3-C4-C5 -177°; C3-C4-C5-C6 179°; C4-C5-C6-O7 2°; C5-C6-O8-H18 -179°; C3-C4-C9-O10 77° | 1.14 |

## C#CC[C@H](CC(=O)OC)C(=O)O

| conformer | shape | relative energy (kcal/mol) |
| --- | --- | --- |
| 1 | C2-C3-C4-C5 -63°; C3-C4-C5-C6 176°; C4-C5-C6-O7 -10°; C5-C6-O8-C9 180°; C3-C4-C10-O11 100° | 0.00 |
| 2 | C2-C3-C4-C5 62°; C3-C4-C5-C6 69°; C4-C5-C6-O7 10°; C5-C6-O8-C9 -179°; C3-C4-C10-O11 130° | 0.12 |
| 3 | C2-C3-C4-C5 -56°; C3-C4-C5-C6 -66°; C4-C5-C6-O7 0°; C5-C6-O8-C9 180°; C3-C4-C10-O11 156° | 0.31 |
| 4 | C2-C3-C4-C5 -61°; C3-C4-C5-C6 177°; C4-C5-C6-O7 -9°; C5-C6-O8-C9 179°; C3-C4-C10-O11 -74° | 1.26 |
| 5 | C2-C3-C4-C5 60°; C3-C4-C5-C6 169°; C4-C5-C6-O7 -16°; C5-C6-O8-C9 178°; C3-C4-C10-O11 -59° | 1.44 |